# Geometry (computed, isolated molecules, Å, at the energy minimum)

30
C12H15NO2
H 0.4257 1.0849 2.1168
C -3.0110 0.0089 3.4413
O -1.8235 0.5074 2.8153
N 1.2918 -0.7135 1.5457
H 1.8272 -1.9894 -1.9243
H -3.6300 -0.5122 2.7154
H -1.1979 2.5076 -2.7060
H 2.8582 2.5955 -1.3373
H -0.1940 0.4829 0.5879
O -1.2787 -1.6199 2.3466
H -0.6594 -1.5531 -0.1882
C 0.1494 0.1795 1.5832
C 1.3079 -1.6536 0.6901
H 2.1969 -2.2849 0.7097
H -1.1750 0.0426 -2.6022
C 1.9734 2.0406 -1.6159
H 0.1781 -2.0157 -2.5290
H 0.1729 -3.0860 -0.3585
H -2.7537 -0.6752 4.2452
C -0.2904 0.6022 -2.3237
C -1.0365 -0.4430 2.2875
C 0.8264 -1.5818 -1.7671
C 1.9844 0.6506 -1.5631
H 0.8191 3.7946 -2.0653
C 0.8525 -0.0852 -1.9117
C 0.8276 2.7149 -2.0226
H 2.8768 0.1324 -1.2376
C -0.3055 1.9913 -2.3809
C 0.3120 -2.0036 -0.3787
H -3.5248 0.8812 3.8277

Structure: COC(=O)C/N=C\CCc1ccccc1